Calculated enthalpies of isomers (isolated molecules, 298.15 K)

C8H11N5O2S2 (±0.7 kcal/mol):

isomer	enthalpy above the lowest of these (kcal/mol)
Cc1nnsc1NCc1noc(SCCO)n1	0.0
CC[C@@H]1C[C@@H](/N=N/c2nsnc2[N+](=O)[O-])CS1	51.7

C9H16OS (±0.5 kcal/mol):

isomer	enthalpy above the lowest of these (kcal/mol)
CS[C@@H]1C=CCC[C@H]1CCO	0.0
CC[C@@H]1C=CCC[C@H]1[S@@](C)=O	9.9
CC(C)[C@@H]1CCC=C1[S@](C)=O	12.4

C11H19NOS (±0.2 kcal/mol):

isomer	enthalpy above the lowest of these (kcal/mol)
C=C[C@@H](S/C=C\NC(C)=O)C(C)(C)C	0.0
C=C[C@@H](S/C=C/NC(C)=O)C(C)(C)C	3.3

C15H18O2 (±0.3 kcal/mol):

isomer	enthalpy above the lowest of these (kcal/mol)
C=C/C=C(/C(=O)C(C)C)c1ccc(OC)cc1	0.0
C=C/C=C(\C(=O)C(C)C)c1ccc(OC)cc1	1.1

C12H15NO (±0.2 kcal/mol):

isomer	enthalpy above the lowest of these (kcal/mol)
CC(=O)N[C@@H]1C[C@H]1c1ccc(C)cc1	0.0
CC(=O)N[C@@H]1C[C@@H]1c1ccc(C)cc1	0.1

C14H18F3N3 (±0.3 kcal/mol):

isomer	enthalpy above the lowest of these (kcal/mol)
FC(F)(F)c1ccc(CC[C@@H]2C[C@H]3NCCC[C@@H]23)nn1	0.0
FC(F)(F)c1ccc(CC[C@@H]2C[C@@H]3NCCC[C@H]23)nn1	0.7
FC(F)(F)c1ccc(CC[C@@H]2C[C@@H]3NCCC[C@@H]23)nn1	5.9
FC(F)(F)c1ccc(CC[C@@H]2C[C@H]3NCCC[C@H]23)nn1	7.7

C11H14F3N (±0.7 kcal/mol):

isomer	enthalpy above the lowest of these (kcal/mol)
N[C@@H](CCc1ccccc1)CC(F)(F)F	0.0
C[C@@H](CN)Cc1ccc(C(F)(F)F)cc1	2.3
CC(C)c1cccc(NCC(F)(F)F)c1	3.1
CN(C)c1cccc(CCC(F)(F)F)c1	8.8
CCc1c(N(C)C)cccc1C(F)(F)F	14.8
C=C[C@@]1(C#N)CCCC[C@@H](C(F)(F)F)C1	19.5

C12H22F2N2O (±0.7 kcal/mol):

isomer	enthalpy above the lowest of these (kcal/mol)
CC(=O)[C@@H](CN)C(C)(C)[C@@H]1CC[C@H](C(F)F)N1	0.0
CC[C@@H]1C[C@@](/C=N/O)(N(C)C)CC[C@H]1C(F)F	42.8